## Geometry of CN(CS(N)(=O)=O)c1ncncc1N, C6H11N5O2S (calculated, gas phase, Å, at the energy minimum)

25
C6H11N5O2S
C -0.1068 1.1974 1.7659
N -0.0172 0.3409 0.5854
C 0.1414 -1.0561 0.8900
S 1.8494 -1.6123 0.9254
N 2.5339 -0.7649 2.1540
O 1.8045 -2.9862 1.3099
O 2.4895 -1.1872 -0.2836
C -0.8673 0.6833 -0.4723
N -1.7158 1.6816 -0.2570
C -2.5272 2.0405 -1.2541
N -2.5912 1.4885 -2.4551
C -1.7106 0.5060 -2.6757
C -0.7936 0.0573 -1.7384
N 0.1002 -0.9716 -2.0318
H 0.6835 0.9072 2.4502
H 0.0259 2.2330 1.4727
H -1.0787 1.1067 2.2564
H -0.3111 -1.6939 0.1334
H -0.2713 -1.3162 1.8670
H 2.8248 -1.3793 2.9006
H 3.2761 -0.1667 1.8215
H -3.2025 2.8596 -1.0496
H -1.7180 0.0600 -3.6645
H 0.1582 -1.1633 -3.0195
H 1.0239 -0.8641 -1.6307

Rotational constants (GHz): 1.422, 0.387, 0.328